Tautomeric equilibria (computed, isolated molecules, 298.15 K, ±2 kJ/mol)

tautomer A	tautomer B	ΔH (A to B) (kJ/mol)	ΔG (A to B) (kJ/mol)
CC#CC=NC(O)=CC(C)C	CC#CC=NC(=O)CC(C)C	-57.9	-56.4